## Vibrations, calculated (gas phase, harmonic)

### CN(C)c1cnc(Br)nc1, C6H8BrN3

Frequencies (harmonic, cm-1): 63, 71, 159, 165, 201, 220, 277, 324, 362, 425, 447, 477, 527, 608, 635, 770, 812, 910, 947, 965, 1039, 1086, 1133, 1158, 1175, 1208, 1222, 1271, 1309, 1381, 1427, 1454, 1457, 1490, 1498, 1511, 1516, 1536, 1569, 1626, 2990, 2995, 3093, 3094, 3141, 3149, 3204, 3204
Zero-point energy: 367 kJ/mol
Entropy at 298.15 K (vibrations below 60 cm^-1 counted as 60): 415.9 J/(mol K)
Rotational constants (GHz): 3.647, 0.393, 0.357

### CS[C@H]1CCC[C@H](CNc2nccc3ccccc23)C1, C17H22N2S

Frequencies (harmonic, cm-1): 18, 26, 41, 54, 83, 99, 128, 150, 170, 175, 203, 238, 252, 284, 300, 307, 329, 355, 378, 423, 435, 443, 459, 472, 494, 526, 554, 583, 617, 648, 685, 741, 749, 754, 765, 804, 806, 810, 811, 851, 872, 876, 899, 903, 910, 955, 963, 974, 975, 986, 999, 1006, 1033, 1042, 1057, 1062, 1077, 1111, 1119, 1144, 1155, 1161, 1169, 1194, 1208, 1231, 1244, 1256, 1285, 1293, 1306, 1313, 1326, 1332, 1351, 1358, 1369, 1376, 1380, 1388, 1399, 1404, 1415, 1439, 1457, 1476, 1484, 1487, 1488, 1494, 1494, 1502, 1514, 1536, 1580, 1613, 1639, 1671, 2999, 3018, 3021, 3025, 3030, 3037, 3040, 3043, 3071, 3076, 3080, 3089, 3130, 3140, 3144, 3174, 3177, 3181, 3195, 3203, 3208, 3671
Zero-point energy: 948 kJ/mol
Entropy at 298.15 K (vibrations below 60 cm^-1 counted as 60): 579.4 J/(mol K)
Rotational constants (GHz): 0.905, 0.130, 0.121

### CS[C@H]1CCC[C@@H](CNc2nccc3ccccc23)C1, C17H22N2S

Frequencies (harmonic, cm-1): 14, 21, 38, 56, 85, 113, 122, 137, 171, 174, 203, 214, 258, 268, 291, 315, 352, 359, 394, 431, 434, 439, 450, 471, 496, 506, 530, 560, 587, 646, 688, 739, 748, 752, 779, 804, 807, 812, 828, 861, 876, 877, 891, 908, 937, 959, 964, 973, 977, 983, 988, 999, 1030, 1054, 1061, 1084, 1096, 1118, 1124, 1148, 1156, 1161, 1167, 1194, 1210, 1233, 1245, 1260, 1283, 1298, 1301, 1314, 1316, 1329, 1353, 1357, 1367, 1381, 1382, 1389, 1397, 1403, 1409, 1438, 1456, 1476, 1476, 1484, 1490, 1493, 1493, 1495, 1507, 1532, 1571, 1614, 1638, 1672, 3002, 3004, 3014, 3023, 3028, 3033, 3042, 3047, 3067, 3071, 3079, 3086, 3110, 3127, 3142, 3177, 3178, 3182, 3195, 3203, 3208, 3674
Zero-point energy: 948 kJ/mol
Entropy at 298.15 K (vibrations below 60 cm^-1 counted as 60): 580.8 J/(mol K)
Rotational constants (GHz): 0.491, 0.171, 0.144

### CC[P@](CCl)[C@]12CNCO[C@H]1NC[C@H]([Si](C)(C)C)[C@@H](SC)O2, C14H30ClN2O2PSSi

Frequencies (harmonic, cm-1): 24, 39, 47, 55, 77, 86, 92, 107, 118, 129, 140, 144, 153, 159, 163, 166, 177, 182, 188, 200, 204, 212, 229, 233, 247, 256, 280, 282, 286, 305, 346, 356, 360, 403, 410, 419, 445, 468, 483, 557, 591, 631, 634, 656, 682, 694, 694, 698, 706, 736, 741, 744, 765, 768, 782, 795, 798, 822, 835, 859, 867, 878, 903, 911, 943, 957, 971, 978, 991, 999, 1016, 1031, 1038, 1052, 1060, 1090, 1095, 1105, 1157, 1166, 1168, 1182, 1194, 1209, 1236, 1241, 1265, 1270, 1284, 1287, 1288, 1295, 1300, 1333, 1342, 1352, 1355, 1368, 1382, 1386, 1403, 1414, 1425, 1444, 1452, 1456, 1462, 1463, 1467, 1468, 1474, 1480, 1489, 1490, 1495, 1499, 1504, 1513, 1513, 1527, 3003, 3023, 3024, 3024, 3025, 3026, 3028, 3036, 3039, 3040, 3051, 3070, 3082, 3094, 3100, 3101, 3104, 3105, 3116, 3116, 3118, 3121, 3128, 3142, 3143, 3145, 3146, 3150, 3524, 3549
Zero-point energy: 1152 kJ/mol
Entropy at 298.15 K (vibrations below 60 cm^-1 counted as 60): 740.8 J/(mol K)
Rotational constants (GHz): 0.354, 0.137, 0.119

### CC[P@](CCl)[C@]12CNCO[C@@H]1NC[C@@H]([Si](C)(C)C)[C@H](SC)O2, C14H30ClN2O2PSSi

Frequencies (harmonic, cm-1): 24, 37, 44, 59, 69, 76, 88, 100, 105, 120, 131, 142, 146, 149, 157, 167, 174, 183, 184, 200, 214, 228, 231, 235, 248, 257, 277, 290, 303, 314, 322, 358, 384, 389, 395, 409, 438, 458, 507, 552, 602, 603, 635, 647, 678, 684, 696, 700, 708, 718, 731, 742, 768, 777, 783, 801, 825, 843, 854, 860, 866, 882, 913, 923, 951, 974, 977, 988, 995, 1010, 1018, 1038, 1044, 1064, 1072, 1092, 1117, 1120, 1126, 1146, 1171, 1189, 1203, 1207, 1223, 1234, 1278, 1283, 1284, 1289, 1296, 1296, 1300, 1340, 1345, 1350, 1354, 1365, 1370, 1403, 1415, 1417, 1422, 1456, 1458, 1462, 1464, 1468, 1468, 1470, 1475, 1480, 1482, 1490, 1497, 1498, 1502, 1508, 1511, 1516, 2867, 2919, 3006, 3008, 3012, 3023, 3025, 3026, 3029, 3032, 3043, 3044, 3073, 3101, 3102, 3104, 3107, 3108, 3112, 3115, 3117, 3121, 3133, 3136, 3142, 3149, 3152, 3183, 3519, 3521
Zero-point energy: 1151 kJ/mol
Entropy at 298.15 K (vibrations below 60 cm^-1 counted as 60): 745.8 J/(mol K)
Rotational constants (GHz): 0.272, 0.150, 0.141

### O=C(Cc1ccc(Cl)cc1)C[C@H](O)CF, C11H12ClFO2

Frequencies (harmonic, cm-1): 18, 24, 31, 71, 97, 116, 137, 164, 233, 244, 286, 348, 363, 381, 414, 415, 446, 490, 500, 545, 565, 618, 643, 680, 731, 819, 832, 844, 846, 900, 939, 952, 965, 986, 1036, 1051, 1078, 1096, 1112, 1121, 1130, 1161, 1198, 1217, 1220, 1230, 1250, 1293, 1304, 1314, 1339, 1366, 1385, 1417, 1439, 1441, 1475, 1480, 1524, 1530, 1621, 1645, 1754, 3017, 3029, 3061, 3070, 3087, 3125, 3136, 3178, 3184, 3214, 3215, 3781
Zero-point energy: 556 kJ/mol
Entropy at 298.15 K (vibrations below 60 cm^-1 counted as 60): 511.3 J/(mol K)
Rotational constants (GHz): 0.870, 0.238, 0.209